Calculated conformers of CC(=O)C[C@@H](O)[C@@H](O)Cc1ccc(Cl)cc1 (isolated molecules, atoms numbered as in the SMILES, hydrogens last, ±0.1 kcal/mol)

conformer: shape | ΔE (kcal/mol)
1: C1-C2-C4-C5 167°; C2-C4-C5-O6 62°; C4-C5-O6-H23 -57°; C4-C5-C7-O8 61°; C5-C7-O8-H25 76°; hydrogen bond O6-H···O3 2.02 Å | 0.00
2: C1-C2-C4-C5 170°; C2-C4-C5-O6 62°; C4-C5-O6-H23 -61°; C4-C5-C7-O8 56°; C5-C7-O8-H25 175°; hydrogen bond O6-H···O3 2.04 Å | 0.19
3: C1-C2-C4-C5 -160°; C2-C4-C5-O6 -60°; C4-C5-O6-H23 52°; C4-C5-C7-O8 57°; C5-C7-O8-H25 76°; hydrogen bond O6-H···O3 1.99 Å | 0.68
4: C1-C2-C4-C5 169°; C2-C4-C5-O6 64°; C4-C5-O6-H23 -64°; C4-C5-C7-O8 169°; C5-C7-O8-H25 49°; hydrogen bond O6-H···O3 2.08 Å | 1.41
5: C1-C2-C4-C5 101°; C2-C4-C5-O6 -65°; C4-C5-O6-H23 -176°; C4-C5-C7-O8 39°; C5-C7-O8-H25 -75°; hydrogen bond O8-H···O3 1.97 Å | 1.47